Heart of single atoms of Mg, Mg20, calculated:

Start (Å):
Mg -0.08 2.29 -0.10
Mg 0.89 4.33 -0.00
Mg 2.87 5.28 0.04
Mg 4.95 5.14 -0.10
Mg 6.63 3.77 0.01
Mg 7.38 1.73 -0.06
Mg 6.37 -0.38 0.03
Mg 5.15 -2.10 0.11
Mg 3.56 -3.64 -0.01
Mg 1.91 -4.97 -0.03
Mg 0.54 -6.90 -0.06
Mg -1.90 -5.18 0.08
Mg -3.48 -3.62 -0.01
Mg -5.10 -2.09 0.03
Mg -6.48 -0.37 -0.06
Mg -7.29 1.68 -0.03
Mg -6.75 3.77 0.05
Mg -4.99 5.22 -0.00
Mg -2.89 5.26 -0.09
Mg -0.98 4.21 -0.09

Relaxed: Mg20
Energy released: 29.4 eV, ±2%

Heated to 2200 K, 1.5 ps at each temperature: Mg6, Mg2 and 12 Mg